**Computed bond dissociation enthalpies (gas phase, 298.15 K, ±2 kJ/mol)**

**CC(N)(O)c1cccs1**

bond: radicals formed; bond dissociation enthalpy (kJ/mol)
C-C: [CH3] (methyl radical) + N[C](O)c1cccs1; 310.6
C-N: C[C](O)c1cccs1 + [NH2] (amino radical); 315.1
C-O: C[C](N)c1cccs1 + [OH] (hydroxyl radical); 340.2
C-C: C[C](N)O + [c]1cccs1; 434.4
C-H: [CH2]C(N)(O)c1cccs1 + [H] (hydrogen atom); 432.4
N-H: CC([NH])(O)c1cccs1 + [H] (hydrogen atom); 432.1
O-H: CC(N)([O])c1cccs1 + [H] (hydrogen atom); 445.2
C-H: CC(N)(O)c1[c]ccs1 + [H] (hydrogen atom); 484.6
C-H: CC(N)(O)c1c[c]cs1 + [H] (hydrogen atom); 482.1
C-H: CC(N)(O)c1cc[c]s1 + [H] (hydrogen atom); 490.9

**CCC(N)(O)C1CC1**

C-C: [CH3] (methyl radical) + [CH2]C(N)(O)C1CC1; 378.4
C-C: [CH2]C (ethyl radical) + N[C](O)C1CC1; 351.9
C-N: CC[C](O)C1CC1 + [NH2] (amino radical); 365.5
C-O: CC[C](N)C1CC1 + [OH] (hydroxyl radical); 394.4
C-C: CC[C](N)O + [CH]1CC1; 397.6
C-H: [CH2]CC(N)(O)C1CC1 + [H] (hydrogen atom); 422.4
C-H: C[CH]C(N)(O)C1CC1 + [H] (hydrogen atom); 416.6
N-H: CCC([NH])(O)C1CC1 + [H] (hydrogen atom); 426.0
O-H: CCC(N)([O])C1CC1 + [H] (hydrogen atom); 435.8
C-H: CCC(N)(O)[C]1CC1 + [H] (hydrogen atom); 448.0
C-H: CCC(N)(O)C1[CH]C1 + [H] (hydrogen atom); 452.0